**Computed reaction enthalpies from bond strengths (gas phase, 298.15 K, bond dissociation enthalpies in kJ/mol, ±2 kJ/mol)**

C=CC(O)C1CCC1 + bromine (BrBr) -> C=CC(O)Br + bromocyclobutane (BrC1CCC1); broken C-C in C=CC(O)C1CCC1 303, Br-Br in bromine (BrBr) 192; formed C-Br in C=CC(O)Br 223, C-Br in bromocyclobutane (BrC1CCC1) 306; ΔH 495 - 529 = -34 kJ/mol

NC(=O)N(C#CS)c1cc(CCF)ns1 + chloromethane (CCl) -> Cc1cc(N(C#CS)C(N)=O)sn1 + FCCCl; broken C-C in NC(=O)N(C#CS)c1cc(CCF)ns1 433, C-Cl in chloromethane (CCl) 350; formed C-C in Cc1cc(N(C#CS)C(N)=O)sn1 431, C-Cl in FCCCl 352; ΔH 783 - 783 = 0 kJ/mol